## Conformers of O=C(O)C/C(Cc1ccc(Cl)cc1)=N/O (computed, gas phase, atoms numbered as in the SMILES, hydrogens last, from a machine-learned potential, ±0.1 kcal/mol)

{"conformer": "1", "shape": "O1-C2-O3-H16 0°; O1-C2-C4-C5 2°; C2-C4-C5-C6 62°; C4-C5-C6-C7 32°; C5-C6-C7-C8 75°", "delta_e_kcal_per_mol": 0.00}
{"conformer": "2", "shape": "O1-C2-O3-H16 0°; O1-C2-C4-C5 2°; C2-C4-C5-C6 -67°; C4-C5-C6-C7 -71°; C5-C6-C7-C8 117°", "delta_e_kcal_per_mol": 0.27}
{"conformer": "3", "shape": "O1-C2-O3-H16 1°; O1-C2-C4-C5 -80°; C2-C4-C5-C6 62°; C4-C5-C6-C7 73°; C5-C6-C7-C8 80°", "delta_e_kcal_per_mol": 0.70}
{"conformer": "4", "shape": "O1-C2-O3-H16 -3°; O1-C2-C4-C5 112°; C2-C4-C5-C6 -55°; C4-C5-C6-C7 84°; C5-C6-C7-C8 64°", "delta_e_kcal_per_mol": 0.94}